Bonds broken and formed (computed, isolated molecules, 298.15 K, bond dissociation enthalpies in kcal/mol, from a machine-learned potential, ±0.5 kcal/mol)

COCCOC(C)=S + N (ammonia) → CC(=S)OCN + COC (dimethyl ether): ΔH 4.9 kcal/mol
  broken: C-C in COCCOC(C)=S 85.8, N-H in N (ammonia) 107.2
  formed: C-N in CC(=S)OCN 92.0, C-H in COC (dimethyl ether) 96.1

COCOC(C)=S + CCl (chloromethane) → C (methane) + COCOC(=S)CCl: ΔH -0.3 kcal/mol
  broken: H-C in COCOC(C)=S 91.3, C-Cl in CCl (chloromethane) 83.6
  formed: H-C in C (methane) 104.7, C-Cl in COCOC(=S)CCl 70.5